# Conformers of C=C[C@H](O)/C=C/SC (computed, isolated molecules, atoms numbered as in the SMILES, hydrogens last, from a machine-learned potential, ±0.1 kcal/mol)

conformer: shape | relative energy (kcal/mol)
- 1: C1-C2-C3-O4 -122°; C2-C3-O4-H13 52°; C2-C3-C5-C6 114°; C5-C6-S7-C8 -151° | 0.00
- 2: C1-C2-C3-O4 4°; C2-C3-O4-H13 -172°; C2-C3-C5-C6 -124°; C5-C6-S7-C8 -156° | 0.29
- 3: C1-C2-C3-O4 -117°; C2-C3-O4-H13 47°; C2-C3-C5-C6 -111°; C5-C6-S7-C8 148° | 0.64
- 4: C1-C2-C3-O4 3°; C2-C3-O4-H13 -79°; C2-C3-C5-C6 18°; C5-C6-S7-C8 174° | 0.70
- 5: C1-C2-C3-O4 -125°; C2-C3-O4-H13 -166°; C2-C3-C5-C6 -127°; C5-C6-S7-C8 -171° | 0.84